Conformers, calculated (isolated molecules, atoms numbered as in the SMILES, hydrogens last, from a machine-learned potential, ±0.4 kJ/mol):

**NN[C@H]1CCCN(Cc2c[nH]nc2F)C1**

conformer,shape,energy above the lowest (kJ/mol)
1,H16-N1-N2-C3 88°; N1-N2-C3-C4 164°; C6-N7-C8-C9 -171°; N7-C8-C9-C10 -109°; N2 on C3 equatorial; C8 on N7 equatorial,0.00
2,H16-N1-N2-C3 -84°; N1-N2-C3-C4 168°; C6-N7-C8-C9 62°; N7-C8-C9-C10 87°; N2 on C3 equatorial; C8 on N7 equatorial,0.26
3,H16-N1-N2-C3 -87°; N1-N2-C3-C4 167°; C6-N7-C8-C9 -69°; N7-C8-C9-C10 -53°; N2 on C3 equatorial; C8 on N7 equatorial,0.63
4,H16-N1-N2-C3 30°; N1-N2-C3-C4 71°; C6-N7-C8-C9 -171°; N7-C8-C9-C10 -108°; N2 on C3 equatorial; C8 on N7 equatorial,2.08
5,H16-N1-N2-C3 -154°; N1-N2-C3-C4 70°; C6-N7-C8-C9 -169°; N7-C8-C9-C10 55°; N2 on C3 equatorial; C8 on N7 equatorial,3.49

**C=C[C@H](OC(=O)CB(O)O)C(C)C**

conformer,shape,energy above the lowest (kJ/mol)
1,C1-C2-C3-O4 -113°; C2-C3-O4-C5 85°; C3-O4-C5-O6 3°; O4-C5-C7-B8 143°; C5-C7-B8-O9 -159°; hydrogen bond O10-H···O6 1.93 Å,0.00
2,C1-C2-C3-O4 -130°; C2-C3-O4-C5 127°; C3-O4-C5-O6 1°; O4-C5-C7-B8 -142°; C5-C7-B8-O9 -23°; hydrogen bond O9-H···O6 1.93 Å,3.90
3,C1-C2-C3-O4 -115°; C2-C3-O4-C5 87°; C3-O4-C5-O6 4°; O4-C5-C7-B8 60°; C5-C7-B8-O9 147°,11.01
4,C1-C2-C3-O4 -111°; C2-C3-O4-C5 88°; C3-O4-C5-O6 6°; O4-C5-C7-B8 -54°; C5-C7-B8-O9 -144°,18.84

**C=C(C)C1=CCC1**

conformer,shape,energy above the lowest (kJ/mol)
1,C1-C2-C4-C5 179°,0.00
2,C1-C2-C4-C5 0°,13.09